## Calculated effects of one substituent (isolated molecules, 298.15 K, machine-learned potential, ±0.03 eV)

### Bond dissociation enthalpy

substituent	molecule	product	bond dissociation enthalpy (eV)
H	CC(=O)Nc1cccc(S(C)(=O)=O)c1	CC([NH])=O + CS(=O)(=O)c1c[c]ccc1	4.788
methyl	CCC(=O)Nc1cccc(S(C)(=O)=O)c1	CCC([NH])=O + CS(=O)(=O)c1c[c]ccc1	4.791
ethyl	CCCC(=O)Nc1cccc(S(C)(=O)=O)c1	CCCC([NH])=O + CS(=O)(=O)c1c[c]ccc1	4.810
isopropyl	CC(C)CC(=O)Nc1cccc(S(C)(=O)=O)c1	CC(C)CC([NH])=O + CS(=O)(=O)c1c[c]ccc1	4.817
hydroxymethyl	CS(=O)(=O)c1cccc(NC(=O)CCO)c1	CS(=O)(=O)c1c[c]ccc1 + [NH]C(=O)CCO	4.837
trifluoromethyl	CS(=O)(=O)c1cccc(NC(=O)CC(F)(F)F)c1	CS(=O)(=O)c1c[c]ccc1 + [NH]C(=O)CC(F)(F)F	4.849
acetoxy	CC(=O)OCC(=O)Nc1cccc(S(C)(=O)=O)c1	CC(=O)OCC([NH])=O + CS(=O)(=O)c1c[c]ccc1	4.865
vinyl	C=CCC(=O)Nc1cccc(S(C)(=O)=O)c1	C=CCC([NH])=O + CS(=O)(=O)c1c[c]ccc1	4.887
bromo	CS(=O)(=O)c1cccc(NC(=O)CBr)c1	CS(=O)(=O)c1c[c]ccc1 + [NH]C(=O)CBr	4.888
nitro	CS(=O)(=O)c1cccc(NC(=O)C[N+](=O)[O-])c1	CS(=O)(=O)c1c[c]ccc1 + [NH]C(=O)C[N+](=O)[O-]	4.902
formyl	CS(=O)(=O)c1cccc(NC(=O)CC=O)c1	CS(=O)(=O)c1c[c]ccc1 + [NH]C(=O)CC=O	4.906
methylsulfonyl	CS(=O)(=O)CC(=O)Nc1cccc(S(C)(=O)=O)c1	CS(=O)(=O)CC([NH])=O + CS(=O)(=O)c1c[c]ccc1	4.908
aminomethyl	CS(=O)(=O)c1cccc(NC(=O)CCN)c1	CS(=O)(=O)c1c[c]ccc1 + [NH]C(=O)CCN	4.918
amino	CS(=O)(=O)c1cccc(NC(=O)CN)c1	CS(=O)(=O)c1c[c]ccc1 + [NH]C(=O)CN	4.919
acetyl	CC(=O)CC(=O)Nc1cccc(S(C)(=O)=O)c1	CC(=O)CC([NH])=O + CS(=O)(=O)c1c[c]ccc1	4.920
chloro	CS(=O)(=O)c1cccc(NC(=O)CCl)c1	CS(=O)(=O)c1c[c]ccc1 + [NH]C(=O)CCl	4.921
carboxy	CS(=O)(=O)c1cccc(NC(=O)CC(=O)O)c1	CS(=O)(=O)c1c[c]ccc1 + [NH]C(=O)CC(=O)O	4.922
carbamoyl	CS(=O)(=O)c1cccc(NC(=O)CC(N)=O)c1	CS(=O)(=O)c1c[c]ccc1 + [NH]C(=O)CC(N)=O	4.927
ethynyl	C#CCC(=O)Nc1cccc(S(C)(=O)=O)c1	C#CCC([NH])=O + CS(=O)(=O)c1c[c]ccc1	4.930
acetamido	CC(=O)NCC(=O)Nc1cccc(S(C)(=O)=O)c1	CC(=O)NCC([NH])=O + CS(=O)(=O)c1c[c]ccc1	4.935

### Deprotonation enthalpy

substituent	molecule	product	deprotonation enthalpy (eV)
nitro	CCc1cccc(NC[N+](=O)[O-])c1	CCc1cccc(N[CH-][N+](=O)[O-])c1	15.116
formyl	CCc1cccc(NCC=O)c1	CCc1cccc(N[CH-]C=O)c1	15.272
acetyl	CCc1cccc(NCC(C)=O)c1	CCc1cccc(N[CH-]C(C)=O)c1	15.383
carboxy	CCc1cccc(NCC(=O)O)c1	CCc1cccc(N[CH-]C(=O)O)c1	15.564
methylsulfonyl	CCc1cccc(NCS(C)(=O)=O)c1	CCc1cccc(N[CH-]S(C)(=O)=O)c1	15.607
methoxycarbonyl	CCc1cccc(NCC(=O)OC)c1	CCc1cccc(N[CH-]C(=O)OC)c1	15.701
cyano	CCc1cccc(NCC#N)c1	CCc1cccc(N[CH-]C#N)c1	15.747
carbamoyl	CCc1cccc(NCC(N)=O)c1	CCc1cccc(N[CH-]C(N)=O)c1	15.909

### Loss of hydrogen from the alcohol

substituent	molecule	product	reaction enthalpy (eV)
methyl	CCC(O)CC1CC1	CCC(=O)CC1CC1 + [H][H]	0.628
ethyl	CCCC(O)CC1CC1	CCCC(=O)CC1CC1 + [H][H]	0.628
H	CC(O)CC1CC1	CC(=O)CC1CC1 + [H][H]	0.640
acetamido	CC(=O)NCC(O)CC1CC1	CC(=O)NCC(=O)CC1CC1 + [H][H]	0.648
cyclopropyl	OC(CC1CC1)CC1CC1	O=C(CC1CC1)CC1CC1 + [H][H]	0.665
phenyl	OC(Cc1ccccc1)CC1CC1	O=C(Cc1ccccc1)CC1CC1 + [H][H]	0.669
hydroperoxy	OOCC(O)CC1CC1	O=C(COO)CC1CC1 + [H][H]	0.678
mercapto	OC(CS)CC1CC1	O=C(CS)CC1CC1 + [H][H]	0.686
carbamoyl	NC(=O)CC(O)CC1CC1	NC(=O)CC(=O)CC1CC1 + [H][H]	0.700
methylsulfonyl	CS(=O)(=O)CC(O)CC1CC1	CS(=O)(=O)CC(=O)CC1CC1 + [H][H]	0.717
amino	NCC(O)CC1CC1	NCC(=O)CC1CC1 + [H][H]	0.718
acetoxy	CC(=O)OCC(O)CC1CC1	CC(=O)OCC(=O)CC1CC1 + [H][H]	0.724
ethynyl	C#CCC(O)CC1CC1	C#CCC(=O)CC1CC1 + [H][H]	0.730
acetyl	CC(=O)CC(O)CC1CC1	CC(=O)CC(=O)CC1CC1 + [H][H]	0.744
fluoro	OC(CF)CC1CC1	O=C(CF)CC1CC1 + [H][H]	0.766
formyl	O=CCC(O)CC1CC1	O=CCC(=O)CC1CC1 + [H][H]	0.768
trifluoromethyl	OC(CC1CC1)CC(F)(F)F	O=C(CC1CC1)CC(F)(F)F + [H][H]	0.771
methoxy	COCC(O)CC1CC1	COCC(=O)CC1CC1 + [H][H]	0.774
bromo	OC(CBr)CC1CC1	O=C(CBr)CC1CC1 + [H][H]	0.786
methoxycarbonyl	COC(=O)CC(O)CC1CC1	COC(=O)CC(=O)CC1CC1 + [H][H]	0.793